**Enthalpies of homolysis, computed (isolated molecules, 298.15 K, from a machine-learned potential, ±0.6 kcal/mol)**

CC(=O)Oc1ncc(C(C)=O)cn1:

bond: radicals formed | enthalpy of homolysis (kcal/mol)
C-C: CC(=O)Oc1ncc([C]=O)cn1 + [CH3] (methyl radical) | 86.1
C-O: C[C]=O (acetyl radical) + CC(=O)c1cnc([O])nc1 | 87.0
C-C: [CH3] (methyl radical) + CC(=O)c1cnc(O[C]=O)nc1 | 93.3
C-H: [CH2]C(=O)c1cnc(OC(C)=O)nc1 + [H] (hydrogen atom) | 96.6
C-C: CC(=O)Oc1nc[c]cn1 + C[C]=O (acetyl radical) | 99.2
C-H: [CH2]C(=O)Oc1ncc(C(C)=O)cn1 + [H] (hydrogen atom) | 100.8
C-O: CC([O])=O + CC(=O)c1cn[c]nc1 | 101.4
C-H: CC(=O)Oc1n[c]c(C(C)=O)cn1 + [H] (hydrogen atom) | 106.6

CCC=Cc1cccc(CF)c1:

C-C: [CH3] (methyl radical) + [CH2]C=Cc1cccc(CF)c1 | 70.6
C-H: C[CH]C=Cc1cccc(CF)c1 + [H] (hydrogen atom) | 79.8
C-H: CCC=Cc1cccc([CH]F)c1 + [H] (hydrogen atom) | 87.1
C-F: [CH2]c1cccc(C=CCC)c1 + [F] (fluorine atom) | 99.0
C-C: [CH2]C (ethyl radical) + [CH]=Cc1cccc(CF)c1 | 100.4
C-H: [CH2]CC=Cc1cccc(CF)c1 + [H] (hydrogen atom) | 101.6
C-C: CCC=Cc1c[c]ccc1 + [CH2]F | 103.2
C-H: CCC=[C]c1cccc(CF)c1 + [H] (hydrogen atom) | 103.8
C-H: CC[C]=Cc1cccc(CF)c1 + [H] (hydrogen atom) | 107.8
C-H: CCC=Cc1[c]c(CF)ccc1 + [H] (hydrogen atom) | 112.1
C-H: CCC=Cc1[c]ccc(CF)c1 + [H] (hydrogen atom) | 112.4
C-H: CCC=Cc1c[c]cc(CF)c1 + [H] (hydrogen atom) | 112.7
C-H: CCC=Cc1cc[c]c(CF)c1 + [H] (hydrogen atom) | 112.8
C-C: [CH]=CCC + FCc1c[c]ccc1 | 117.0